Heats of reaction (calculated, isolated molecules, 298.15 K, ±0.03 eV)

reaction: type, ΔH (eV)
CC(=O)OCC=O + CCO (ethanol) → O=CCOC(=O)CCO + C (methane): reverse of the exchange of groups with methane, -0.199
C=C (ethylene) + C=CC(CCC)C(N)=O → C=CCCC(C=C)C(N)=O + C (methane): reverse of the exchange of groups with methane, -0.204
CC(C)(C)c1cncc(C(C)(O)O)n1 → CC(=O)c1cncc(C(C)(C)C)n1 + O (water): reverse of the hydration of the carbonyl group, 0.203
CCc1cc(Cl)cc(C(=O)CN(C)C)c1 + Cl (hydrogen chloride) → CCc1cccc(C(=O)CN(C)C)c1 + ClCl (chlorine): reverse of the chlorination of the aromatic ring, 1.275
CC(=O)O (acetic acid) + COc1cnc(N)nc1 → COc1cnc(NC(C)=O)nc1 + O (water): reverse of the hydrolysis of the C(=O)-N bond, 0.084
C#Cc1cc(Cl)nc(C)n1 + O=CO (formic acid) → C#Cc1cc(Cl)nc(C(=O)O)n1 + C (methane): reverse of the exchange of groups with methane, -0.034
NCCOC(=O)C(N)N + 2 O (water) → NCCOC(=O)C(N)[N+](=O)[O-] + 3 [H][H] (hydrogen): reverse of the reduction of the nitro group with hydrogen, 4.626
O=CC1(Cl)CCN(F)CC1 + Cl (hydrogen chloride) → O=CC1CCN(F)CC1 + ClCl (chlorine): reverse of the chlorination of a saturated carbon, 1.335
CN(C)c1c(Br)cccc1[N+](=O)[O-] + O (water) → CN(C)c1ccccc1Br + O[N+](=O)[O-] (nitric acid): reverse of the nitration of the aromatic ring with nitric acid, 1.076
CC1CN(S)CCO1 + COC=O (methyl formate) → COC(=O)C1CN(S)CCO1 + C (methane): reverse of the exchange of groups with methane, -0.170
Fc1ccc(CC(Cl)C=CC2CO2)cc1 → Fc1ccc(C=CC=CC2CO2)cc1 + Cl (hydrogen chloride): reverse of the addition of hydrogen chloride to the C=C bond, 0.335
ClC1CSc2cc3ncnnc3cc2C1 + Cl (hydrogen chloride) → c1nnc2cc3c(cc2n1)SCCC3 + ClCl (chlorine): reverse of the chlorination of a saturated carbon, 1.310